# Computed tautomers (gas phase, 298.15 K, from a machine-learned potential, ±0.5 kcal/mol)

tautomer A                      tautomer B                     ΔH (A to B) (kcal/mol)  ΔG (A to B) (kcal/mol)
O=C(O)c1ccc([N+](=O)[O-])[nH]1  O=[N+]([O-])C1=NC(=C(O)O)C=C1  24.4                    24.5
O=C(O)c1ccc([N+](=O)[O-])[nH]1  O=C(O)C1C=CC([N+](=O)[O-])=N1  25.3                    25.0